**Vibrations (calculated, gas phase, harmonic)**

**C=C(/C=C\S(C)(=O)=O)CC, C7H12O2S**

Frequencies (harmonic, cm-1): 44, 63, 91, 156, 158, 205, 220, 238, 260, 321, 356, 395, 420, 462, 508, 593, 633, 692, 722, 763, 804, 804, 881, 957, 962, 978, 981, 994, 1033, 1084, 1103, 1167, 1222, 1262, 1306, 1348, 1356, 1368, 1402, 1416, 1457, 1463, 1466, 1491, 1506, 1514, 1659, 1680, 3029, 3037, 3063, 3088, 3114, 3122, 3122, 3148, 3167, 3183, 3196, 3253
Zero-point energy: 475 kJ/mol
Entropy at 298.15 K (vibrations below 60 cm^-1 counted as 60): 441.3 J/(mol K)
Rotational constants (GHz): 2.135, 0.708, 0.669

**COC(=O)CSC[S@](C)=O, C5H10O3S2**

Frequencies (harmonic, cm-1): 23, 44, 68, 132, 145, 154, 194, 206, 214, 230, 306, 324, 342, 396, 452, 573, 631, 695, 701, 755, 800, 812, 899, 930, 956, 973, 1040, 1099, 1146, 1185, 1201, 1218, 1220, 1231, 1329, 1340, 1426, 1449, 1456, 1472, 1479, 1497, 1508, 1794, 3042, 3068, 3069, 3076, 3136, 3140, 3149, 3152, 3161, 3184
Zero-point energy: 402 kJ/mol
Entropy at 298.15 K (vibrations below 60 cm^-1 counted as 60): 463.7 J/(mol K)
Rotational constants (GHz): 2.102, 0.491, 0.458

**C=C[C@]1(Cl)O[C@]1(B(O)O)C(F)(F)F, C5H5BClF3O3**

Frequencies (harmonic, cm-1): 39, 66, 82, 110, 123, 136, 148, 242, 262, 275, 311, 322, 361, 445, 461, 506, 536, 568, 575, 598, 618, 642, 674, 737, 781, 879, 969, 974, 986, 1004, 1029, 1036, 1054, 1118, 1203, 1230, 1316, 1322, 1388, 1430, 1468, 1490, 1690, 3165, 3199, 3263, 3834, 3857
Zero-point energy: 290 kJ/mol
Entropy at 298.15 K (vibrations below 60 cm^-1 counted as 60): 475.0 J/(mol K)
Rotational constants (GHz): 0.810, 0.760, 0.485